Computed deprotonation enthalpies of O=C(Oc1nnc[nH]1)N1CCCSC1 (isolated molecules, 298.15 K, ±0.03 eV):

ion formed: atom, deprotonation enthalpy (eV)
O=C(Oc1nnc[n-]1)N1CCCSC1: N, 14.508